## Computed isomers (isolated molecules, 298.15 K, ±1 kJ/mol)

### C7H16OSSi

{"isomer": "C[S@@](=O)[C@H]1CC[C@H]([SiH3])CC1", "delta_h_relative_to_the_lowest_isomer_listed_kj_per_mol": 0}
{"isomer": "C[S@@](=O)[C@H]1CC[C@@H]([SiH3])CC1", "delta_h_relative_to_the_lowest_isomer_listed_kj_per_mol": 7}

### C13H15N

{"isomer": "CC(C)c1cccc(/C=C/CC#N)c1", "delta_h_relative_to_the_lowest_isomer_listed_kj_per_mol": 0}
{"isomer": "CC(C)c1cccc(/C=C\\CC#N)c1", "delta_h_relative_to_the_lowest_isomer_listed_kj_per_mol": 5}

### C14H16F2O

{"isomer": "C=C[C@@H](OC/C=C/C(F)F)c1ccc(C)cc1", "delta_h_relative_to_the_lowest_isomer_listed_kj_per_mol": 0}
{"isomer": "C=C[C@@H](OC/C=C\\C(F)F)c1ccc(C)cc1", "delta_h_relative_to_the_lowest_isomer_listed_kj_per_mol": 7}